# Conformers, calculated (gas phase, atoms numbered as in the SMILES, hydrogens last, machine-learned potential, ±0.4 kJ/mol)

## CN1COCc2c1c(C(=O)O)c(SC1CCCC1)c1ncnnc21

conformer: shape | ΔE (kJ/mol)
1: C7-C8-C9-O10 88°; C8-C9-O11-H32 -179°; C8-C12-S13-C14 117°; C12-S13-C14-C15 -62° | 0.00
2: C7-C8-C9-O10 89°; C8-C9-O11-H32 -180°; C8-C12-S13-C14 -124°; C12-S13-C14-C15 50° | 2.84
3: C7-C8-C9-O10 93°; C8-C9-O11-H32 -179°; C8-C12-S13-C14 83°; C12-S13-C14-C15 175° | 3.25
4: C7-C8-C9-O10 -81°; C8-C9-O11-H32 178°; C8-C12-S13-C14 123°; C12-S13-C14-C15 -61° | 6.67

## CN1CS[C@@H](S(N)(=O)=O)[C@@]1(OC(F)(F)F)S(C)(=O)=O

1: S4-C5-S6-N7 38°; C5-S6-N7-H26 -72°; C5-C10-O11-C12 -45°; C10-O11-C12-F13 -45°; C5-C10-S16-C17 -97°; hydrogen bond N7-H···O19 1.93 Å | 0.00
2: S4-C5-S6-N7 -150°; C5-S6-N7-H26 -83°; C5-C10-O11-C12 52°; C10-O11-C12-F13 -89°; C5-C10-S16-C17 100°; hydrogen bond N7-H···O19 1.96 Å | 11.00
3: S4-C5-S6-N7 -174°; C5-S6-N7-H26 119°; C5-C10-O11-C12 -130°; C10-O11-C12-F13 -56°; C5-C10-S16-C17 -162°; hydrogen bond N7-H···O18 2.19 Å | 15.41
4: S4-C5-S6-N7 -160°; C5-S6-N7-H26 133°; C5-C10-O11-C12 70°; C10-O11-C12-F13 81°; C5-C10-S16-C17 80°; hydrogen bond N7-H···O18 2.04 Å | 20.87
5: S4-C5-S6-N7 -61°; C5-S6-N7-H26 120°; C5-C10-O11-C12 -59°; C10-O11-C12-F13 -175°; C5-C10-S16-C17 -68° | 22.78

## CN1CS[C@@H](S)[C@@](Cl)(NC(=O)CC(N)=O)C1

1: S4-C5-S6-H23 -25°; C5-C7-N9-C10 176°; C7-N9-C10-O11 -7°; N9-C10-C12-C13 120°; C10-C12-C13-N14 47°; C1 on N2 axial; S6 on C5 equatorial; Cl8 on C7 equatorial; N9 on C7 axial; hydrogen bond N14-H···O11 2.07 Å | 0.00
2: S4-C5-S6-H23 44°; C5-C7-N9-C10 -46°; C7-N9-C10-O11 5°; N9-C10-C12-C13 38°; C10-C12-C13-N14 134°; C1 on N2 equatorial; S6 on C5 axial; Cl8 on C7 axial; N9 on C7 equatorial; hydrogen bond N9-H···O15 1.91 Å | 22.02
3: S4-C5-S6-H23 -170°; C5-C7-N9-C10 175°; C7-N9-C10-O11 -4°; N9-C10-C12-C13 -132°; C10-C12-C13-N14 -41°; hydrogen bond N14-H···O11 2.01 Å | 24.09
4: S4-C5-S6-H23 31°; C5-C7-N9-C10 172°; C7-N9-C10-O11 -11°; N9-C10-C12-C13 134°; C10-C12-C13-N14 41°; hydrogen bond N14-H···O11 2.00 Å | 25.84